Geometry of O=[N+]([O-])c1cc(-c2ccccc2)cc([N+](=O)[O-])c1, C12H8N2O4 (calculated, gas phase, Å, at the energy minimum):

26
O=[N+]([O-])c1cc(-c2ccccc2)cc([N+](=O)[O-])c1 C12H8N2O4
C 0.43 0.78 1.16
O 1.20 2.13 3.37
C -0.75 -3.46 -0.88
H -0.50 -4.18 -1.65
C 1.14 2.73 -0.12
H 1.55 3.72 -0.16
C -1.90 -2.89 1.15
O 0.56 2.10 -3.55
H -1.63 -0.89 1.86
C -0.22 -2.18 -0.94
O 1.39 3.84 -2.56
N 1.36 2.74 2.32
O 1.83 3.86 2.22
C -1.37 -1.61 1.10
C 0.05 0.12 -0.00
H -2.57 -3.16 1.96
C -1.60 -3.82 0.17
H 0.35 0.31 2.13
C 0.96 2.06 1.08
C 0.22 0.77 -1.23
C 0.75 2.04 -1.26
H -0.09 0.31 -2.16
N 0.91 2.71 -2.56
C -0.52 -1.25 0.05
H -2.01 -4.82 0.21
H 0.45 -1.92 -1.74

Rotational constants (GHz): 0.559, 0.283, 0.192